Calculated geometry (gas phase, Å, at the energy minimum)

25
C10H14O
C 0.990 0.851 -0.401
H -2.711 1.155 2.364
H -1.633 -0.321 0.222
H 1.812 -0.933 0.553
H 0.444 1.754 -0.175
H -0.428 1.887 1.751
H 2.353 1.970 -1.773
H 1.507 -1.659 -1.558
C 0.744 -1.120 -2.120
H 0.654 -0.863 2.585
C 0.816 0.360 -1.822
C 0.462 -0.068 1.873
C -0.569 0.941 2.274
C -1.670 -2.092 -1.524
C 1.118 -0.114 0.707
H 0.956 -1.293 -3.176
H -2.150 -0.514 2.493
C -0.571 -1.675 -1.797
H 2.958 0.326 -1.276
C -1.982 0.441 1.984
C 2.111 0.985 -1.407
H 0.157 0.964 -2.430
H -2.640 -2.453 -1.289
O -2.239 0.326 0.599
H -0.487 1.142 3.344
SMILES: C#CC[C@@H]1C[C@@H]1/C=C\CCO

25
C10H14O
C -0.899 3.148 -0.449
H -0.812 -0.238 -0.133
H 0.755 2.743 -1.746
H -1.346 -2.656 -0.283
C -0.054 -0.433 0.613
H -1.543 3.489 -1.257
H 1.453 -3.053 -3.418
C -0.294 -2.906 -0.127
H -0.307 1.367 -1.479
H -1.185 2.108 1.154
C 0.177 2.210 -0.988
C 0.329 -1.879 0.788
O -1.749 2.499 0.480
H 1.891 2.422 0.385
C -0.520 -1.216 1.824
H -0.272 -3.890 0.346
H 1.364 -2.063 1.046
H -0.070 -0.973 2.775
H -1.566 -1.486 1.868
C 0.380 -2.977 -1.423
H -0.432 4.028 0.006
H 1.690 0.413 1.591
C 0.968 0.610 0.804
C 0.952 -3.015 -2.483
C 1.088 1.748 0.108
SMILES: C#CC[C@@H]1C[C@H]1/C=C\CCO